**Calculated bond dissociation enthalpy by substituent (gas phase, 298.15 K, from a machine-learned potential, ±0.4 kcal/mol)**

substituent	molecule	product	bond dissociation enthalpy (kcal/mol)
nitro	N#CC(CC(F)F)[N+](=O)[O-]	[C]#N + O=[N+]([O-])[CH]CC(F)F	107.1
dimethylamino	CN(C)C(C#N)CC(F)F	CN(C)[CH]CC(F)F + [C]#N	111.3
hydroxy	N#CC(O)CC(F)F	[C]#N + O[CH]CC(F)F	111.4
fluoro	N#CC(F)CC(F)F	[C]#N + F[CH]CC(F)F	114.1
benzyl	N#CC(Cc1ccccc1)CC(F)F	[C]#N + FC(F)C[CH]Cc1ccccc1	118.9
H	N#CCCC(F)F	[C]#N + [CH2]CC(F)F	119.8

substituent	molecule	product	bond dissociation enthalpy (kcal/mol)
vinyl	C=CC(C#N)CCN	C=C[C](C#N)CCN + [H]	79.8
amino	N#CC(N)CCN	N#C[C](N)CCN + [H]	81.3
ethynyl	C#CC(C#N)CCN	C#C[C](C#N)CCN + [H]	82.9
hydroxy	N#CC(O)CCN	N#C[C](O)CCN + [H]	84.8
acetyl	CC(=O)C(C#N)CCN	CC(=O)[C](C#N)CCN + [H]	86.5
2-hydroxyethyl	N#CC(CCN)CCO	N#C[C](CCN)CCO + [H]	86.6
methyl	CC(C#N)CCN	C[C](C#N)CCN + [H]	90.1
H	N#CCCCN	N#C[CH]CCN + [H]	94.2

substituent	molecule	product	bond dissociation enthalpy (kcal/mol)
H	CSC[N+](=O)[O-]	CS[CH][N+](=O)[O-] + [H]	88.7
dimethylamino	CN(C)CSC[N+](=O)[O-]	CN(C)CS[CH][N+](=O)[O-] + [H]	88.8
hydroxy	O=[N+]([O-])CSCO	O=[N+]([O-])[CH]SCO + [H]	89.3
benzyl	O=[N+]([O-])CSCCc1ccccc1	O=[N+]([O-])[CH]SCCc1ccccc1 + [H]	90.3
hydroxymethyl	O=[N+]([O-])CSCCO	O=[N+]([O-])[CH]SCCO + [H]	90.3
methylthio	CSCSC[N+](=O)[O-]	CSCS[CH][N+](=O)[O-] + [H]	91.9
trifluoromethyl	O=[N+]([O-])CSCC(F)(F)F	O=[N+]([O-])[CH]SCC(F)(F)F + [H]	92.5
bromo	O=[N+]([O-])CSCBr	O=[N+]([O-])[CH]SCBr + [H]	92.8